Effects of one substituent (calculated, isolated molecules, 298.15 K, ±0.5 kcal/mol):

Bond dissociation enthalpy

{"substituent": "4-methylphenyl", "molecule": "Cc1ccc(CC(=O)C[SiH3])cc1", "product": "Cc1ccc(CC(=O)[CH][SiH3])cc1 + [H]", "bond_dissociation_enthalpy_kcal_per_mol": 94.9}
{"substituent": "phenyl", "molecule": "O=C(C[SiH3])Cc1ccccc1", "product": "O=C([CH][SiH3])Cc1ccccc1 + [H]", "bond_dissociation_enthalpy_kcal_per_mol": 94.9}
{"substituent": "4-methoxyphenyl", "molecule": "COc1ccc(CC(=O)C[SiH3])cc1", "product": "COc1ccc(CC(=O)[CH][SiH3])cc1 + [H]", "bond_dissociation_enthalpy_kcal_per_mol": 95.0}
{"substituent": "methoxymethyl", "molecule": "COCCC(=O)C[SiH3]", "product": "COCCC(=O)[CH][SiH3] + [H]", "bond_dissociation_enthalpy_kcal_per_mol": 95.1}
{"substituent": "hydroxymethyl", "molecule": "O=C(C[SiH3])CCO", "product": "O=C([CH][SiH3])CCO + [H]", "bond_dissociation_enthalpy_kcal_per_mol": 94.6}
{"substituent": "H", "molecule": "CC(=O)C[SiH3]", "product": "CC(=O)[CH][SiH3] + [H]", "bond_dissociation_enthalpy_kcal_per_mol": 94.4}

Deprotonation enthalpy

{"substituent": "methyl", "molecule": "CCNC(=O)C(C)N", "product": "CC[N-]C(=O)C(C)N", "deprotonation_enthalpy_kcal_per_mol": 358.1}
{"substituent": "chloro", "molecule": "CC(N)C(=O)NCCl", "product": "CC(N)C(=O)[N-]CCl", "deprotonation_enthalpy_kcal_per_mol": 346.5}
{"substituent": "acetyl", "molecule": "CC(=O)CNC(=O)C(C)N", "product": "CC(=O)C[N-]C(=O)C(C)N", "deprotonation_enthalpy_kcal_per_mol": 349.1}
{"substituent": "methylthio", "molecule": "CSCNC(=O)C(C)N", "product": "CSC[N-]C(=O)C(C)N", "deprotonation_enthalpy_kcal_per_mol": 351.5}
{"substituent": "fluoro", "molecule": "CC(N)C(=O)NCF", "product": "CC(N)C(=O)[N-]CF", "deprotonation_enthalpy_kcal_per_mol": 350.8}
{"substituent": "dimethylamino", "molecule": "CC(N)C(=O)NCN(C)C", "product": "CC(N)C(=O)[N-]CN(C)C", "deprotonation_enthalpy_kcal_per_mol": 355.7}
{"substituent": "4-methylphenyl", "molecule": "Cc1ccc(CNC(=O)C(C)N)cc1", "product": "Cc1ccc(C[N-]C(=O)C(C)N)cc1", "deprotonation_enthalpy_kcal_per_mol": 353.7}
{"substituent": "formyl", "molecule": "CC(N)C(=O)NCC=O", "product": "CC(N)C(=O)[N-]CC=O", "deprotonation_enthalpy_kcal_per_mol": 348.7}
{"substituent": "H", "molecule": "CNC(=O)C(C)N", "product": "C[N-]C(=O)C(C)N", "deprotonation_enthalpy_kcal_per_mol": 358.6}
{"substituent": "2-oxopropyl", "molecule": "CC(=O)CCNC(=O)C(C)N", "product": "CC(=O)CC[N-]C(=O)C(C)N", "deprotonation_enthalpy_kcal_per_mol": 350.3}
{"substituent": "hydroxymethyl", "molecule": "CC(N)C(=O)NCCO", "product": "CC(N)C(=O)[N-]CCO", "deprotonation_enthalpy_kcal_per_mol": 349.1}
{"substituent": "carbamoyl", "molecule": "CC(N)C(=O)NCC(N)=O", "product": "CC(N)C(=O)[N-]CC(N)=O", "deprotonation_enthalpy_kcal_per_mol": 345.7}
{"substituent": "cyano", "molecule": "CC(N)C(=O)NCC#N", "product": "CC(N)C(=O)[N-]CC#N", "deprotonation_enthalpy_kcal_per_mol": 342.3}
{"substituent": "acetamido", "molecule": "CC(=O)NCNC(=O)C(C)N", "product": "CC(=O)NC[N-]C(=O)C(C)N", "deprotonation_enthalpy_kcal_per_mol": 348.0}
{"substituent": "amino", "molecule": "CC(N)C(=O)NCN", "product": "CC(N)C(=O)[N-]CN", "deprotonation_enthalpy_kcal_per_mol": 356.0}
{"substituent": "ethyl", "molecule": "CCCNC(=O)C(C)N", "product": "CCC[N-]C(=O)C(C)N", "deprotonation_enthalpy_kcal_per_mol": 357.6}
{"substituent": "cyclopropyl", "molecule": "CC(N)C(=O)NCC1CC1", "product": "CC(N)C(=O)[N-]CC1CC1", "deprotonation_enthalpy_kcal_per_mol": 357.1}
{"substituent": "nitro", "molecule": "CC(N)C(=O)NC[N+](=O)[O-]", "product": "CC(N)C(=O)[N-]C[N+](=O)[O-]", "deprotonation_enthalpy_kcal_per_mol": 342.7}
{"substituent": "phenyl", "molecule": "CC(N)C(=O)NCc1ccccc1", "product": "CC(N)C(=O)[N-]Cc1ccccc1", "deprotonation_enthalpy_kcal_per_mol": 354.1}
{"substituent": "methoxycarbonyl", "molecule": "COC(=O)CNC(=O)C(C)N", "product": "COC(=O)C[N-]C(=O)C(C)N", "deprotonation_enthalpy_kcal_per_mol": 353.6}